Computed bond dissociation enthalpy by substituent (gas phase, 298.15 K, ±0.5 kcal/mol)

substituent: molecule | product | bond dissociation enthalpy (kcal/mol)
- methylthio: CSCC(N)S(C)(=O)=O | CSC[C](N)S(C)(=O)=O + [H] | 86.3
- trifluoromethyl: CS(=O)(=O)C(N)CC(F)(F)F | CS(=O)(=O)[C](N)CC(F)(F)F + [H] | 87.7
- 4-(trifluoromethyl)phenyl: CS(=O)(=O)C(N)Cc1ccc(C(F)(F)F)cc1 | CS(=O)(=O)[C](N)Cc1ccc(C(F)(F)F)cc1 + [H] | 88.7
- H: CC(N)S(C)(=O)=O | C[C](N)S(C)(=O)=O + [H] | 88.9
- formyl: CS(=O)(=O)C(N)CC=O | CS(=O)(=O)[C](N)CC=O + [H] | 89.5
- methoxymethyl: COCCC(N)S(C)(=O)=O | COCC[C](N)S(C)(=O)=O + [H] | 90.0

- 2-thienyl: NCCOCc1cccs1 | NCC[O] + [CH2]c1cccs1 | 70.9
- ethynyl: C#CCOCCN | C#C[CH2] + NCC[O] | 72.4
- phenyl: NCCOCc1ccccc1 | NCC[O] + [CH2]c1ccccc1 | 73.2
- cyano: N#CCOCCN | [CH2]C#N + NCC[O] | 75.7
- formyl: NCCOCC=O | NCC[O] + [CH2]C=O | 76.9
- acetyl: CC(=O)COCCN | [CH2]C(C)=O + NCC[O] | 78.7
- mercapto: NCCOCS | NCC[O] + [CH2]S | 80.6
- carboxy: NCCOCC(=O)O | NCC[O] + [CH2]C(=O)O | 81.5
- dimethylamino: CN(C)COCCN | [CH2]N(C)C + NCC[O] | 81.6
- cyclopropyl: NCCOCC1CC1 | NCC[O] + [CH2]C1CC1 | 83.4
- H: COCCN | [CH3] + NCC[O] | 83.9
- carbamoyl: NCCOCC(N)=O | NCC[O] + [CH2]C(N)=O | 84.0
- ethyl: CCCOCCN | [CH2]CC + NCC[O] | 86.3
- aminomethyl: NCCOCCN | [CH2]CN + NCC[O] | 87.1
- hydroxymethyl: NCCOCCO | NCC[O] + [CH2]CO | 87.2
- methylsulfonyl: CS(=O)(=O)COCCN | [CH2]S(C)(=O)=O + NCC[O] | 87.6
- bromo: NCCOCBr | NCC[O] + [CH2]Br | 87.6
- methoxy: COCOCCN | [CH2]OC + NCC[O] | 89.0
- hydroxy: NCCOCO | NCC[O] + [CH2]O | 90.9
- fluoro: NCCOCF | NCC[O] + [CH2]F | 94.5

- ethynyl: C#CC(NC(=O)c1ccccc1)C(C)=O | C#C[CH]C(C)=O + [NH]C(=O)c1ccccc1 | 77.0
- dimethylamino: CC(=O)C(NC(=O)c1ccccc1)N(C)C | CC(=O)[CH]N(C)C + [NH]C(=O)c1ccccc1 | 78.3
- acetamido: CC(=O)NC(NC(=O)c1ccccc1)C(C)=O | CC(=O)[CH]NC(C)=O + [NH]C(=O)c1ccccc1 | 79.6
- cyano: CC(=O)C(C#N)NC(=O)c1ccccc1 | CC(=O)[CH]C#N + [NH]C(=O)c1ccccc1 | 81.0
- hydroxy: CC(=O)C(O)NC(=O)c1ccccc1 | CC(=O)[CH]O + [NH]C(=O)c1ccccc1 | 81.0
- methylthio: CSC(NC(=O)c1ccccc1)C(C)=O | CS[CH]C(C)=O + [NH]C(=O)c1ccccc1 | 81.1
- cyclopropyl: CC(=O)C(NC(=O)c1ccccc1)C1CC1 | CC(=O)[CH]C1CC1 + [NH]C(=O)c1ccccc1 | 85.7
- formyl: CC(=O)C(C=O)NC(=O)c1ccccc1 | CC(=O)[CH]C=O + [NH]C(=O)c1ccccc1 | 86.7
- methoxycarbonyl: COC(=O)C(NC(=O)c1ccccc1)C(C)=O | COC(=O)[CH]C(C)=O + [NH]C(=O)c1ccccc1 | 87.7
- methyl: CC(=O)C(C)NC(=O)c1ccccc1 | C[CH]C(C)=O + [NH]C(=O)c1ccccc1 | 87.9
- carboxy: CC(=O)C(NC(=O)c1ccccc1)C(=O)O | CC(=O)[CH]C(=O)O + [NH]C(=O)c1ccccc1 | 88.5
- isopropyl: CC(=O)C(NC(=O)c1ccccc1)C(C)C | CC(=O)[CH]C(C)C + [NH]C(=O)c1ccccc1 | 88.9
- carbamoyl: CC(=O)C(NC(=O)c1ccccc1)C(N)=O | CC(=O)[CH]C(N)=O + [NH]C(=O)c1ccccc1 | 88.9
- ethyl: CCC(NC(=O)c1ccccc1)C(C)=O | CC[CH]C(C)=O + [NH]C(=O)c1ccccc1 | 89.1
- fluoro: CC(=O)C(F)NC(=O)c1ccccc1 | CC(=O)[CH]F + [NH]C(=O)c1ccccc1 | 90.4
- H: CC(=O)CNC(=O)c1ccccc1 | [CH2]C(C)=O + [NH]C(=O)c1ccccc1 | 90.4
- aminomethyl: CC(=O)C(CN)NC(=O)c1ccccc1 | CC(=O)[CH]CN + [NH]C(=O)c1ccccc1 | 90.6
- trifluoromethyl: CC(=O)C(NC(=O)c1ccccc1)C(F)(F)F | CC(=O)[CH]C(F)(F)F + [NH]C(=O)c1ccccc1 | 91.4
- nitro: CC(=O)C(NC(=O)c1ccccc1)[N+](=O)[O-] | CC(=O)[CH][N+](=O)[O-] + [NH]C(=O)c1ccccc1 | 93.2
- methylsulfonyl: CC(=O)C(NC(=O)c1ccccc1)S(C)(=O)=O | CC(=O)[CH]S(C)(=O)=O + [NH]C(=O)c1ccccc1 | 94.7